Effects of one substituent (calculated, gas phase, 298.15 K, ±2 kJ/mol)

Bond dissociation enthalpy

| substituent | molecule | product | bond dissociation enthalpy (kJ/mol) |
| --- | --- | --- | --- |
| cyclopropyl | NC(C(=O)O)C(=O)NCC1CC1 | [NH]C(C(=O)O)C(=O)NCC1CC1 + [H] | 423 |
| ethyl | CCCNC(=O)C(N)C(=O)O | CCCNC(=O)C([NH])C(=O)O + [H] | 424 |
| ethynyl | C#CCNC(=O)C(N)C(=O)O | C#CCNC(=O)C([NH])C(=O)O + [H] | 424 |
| isopropyl | CC(C)CNC(=O)C(N)C(=O)O | CC(C)CNC(=O)C([NH])C(=O)O + [H] | 424 |
| phenyl | NC(C(=O)O)C(=O)NCc1ccccc1 | [NH]C(C(=O)O)C(=O)NCc1ccccc1 + [H] | 424 |
| amino | NCNC(=O)C(N)C(=O)O | [NH]C(C(=O)O)C(=O)NCN + [H] | 424 |
| vinyl | C=CCNC(=O)C(N)C(=O)O | C=CCNC(=O)C([NH])C(=O)O + [H] | 424 |
| dimethylamino | CN(C)CNC(=O)C(N)C(=O)O | CN(C)CNC(=O)C([NH])C(=O)O + [H] | 424 |
| formyl | NC(C(=O)O)C(=O)NCC=O | [NH]C(C(=O)O)C(=O)NCC=O + [H] | 424 |
| methylthio | CSCNC(=O)C(N)C(=O)O | CSCNC(=O)C([NH])C(=O)O + [H] | 425 |
| acetamido | CC(=O)NCNC(=O)C(N)C(=O)O | CC(=O)NCNC(=O)C([NH])C(=O)O + [H] | 425 |
| hydroxymethyl | NC(C(=O)O)C(=O)NCCO | [NH]C(C(=O)O)C(=O)NCCO + [H] | 426 |
| fluoro | NC(C(=O)O)C(=O)NCF | [NH]C(C(=O)O)C(=O)NCF + [H] | 426 |
| bromo | NC(C(=O)O)C(=O)NCBr | [NH]C(C(=O)O)C(=O)NCBr + [H] | 426 |
| trifluoromethyl | NC(C(=O)O)C(=O)NCC(F)(F)F | [NH]C(C(=O)O)C(=O)NCC(F)(F)F + [H] | 426 |
| carbamoyl | NC(=O)CNC(=O)C(N)C(=O)O | [NH]C(C(=O)O)C(=O)NCC(N)=O + [H] | 426 |
| nitro | NC(C(=O)O)C(=O)NC[N+](=O)[O-] | [NH]C(C(=O)O)C(=O)NC[N+](=O)[O-] + [H] | 428 |
| methoxycarbonyl | COC(=O)CNC(=O)C(N)C(=O)O | COC(=O)CNC(=O)C([NH])C(=O)O + [H] | 429 |
| acetyl | CC(=O)CNC(=O)C(N)C(=O)O | CC(=O)CNC(=O)C([NH])C(=O)O + [H] | 429 |
| acetoxy | CC(=O)OCNC(=O)C(N)C(=O)O | CC(=O)OCNC(=O)C([NH])C(=O)O + [H] | 434 |

| substituent | molecule | product | bond dissociation enthalpy (kJ/mol) |
| --- | --- | --- | --- |
| nitro | CC(CCCl)OC(=O)C[N+](=O)[O-] | [CH2]C(CCCl)OC(=O)C[N+](=O)[O-] + [H] | 426 |
| H | CC(=O)OC(C)CCCl | [CH2]C(CCCl)OC(C)=O + [H] | 431 |
| trifluoromethyl | CC(CCCl)OC(=O)CC(F)(F)F | [CH2]C(CCCl)OC(=O)CC(F)(F)F + [H] | 431 |
| formyl | CC(CCCl)OC(=O)CC=O | [CH2]C(CCCl)OC(=O)CC=O + [H] | 431 |
| dihydroxyboryl | CC(CCCl)OC(=O)CB(O)O | [CH2]C(CCCl)OC(=O)CB(O)O + [H] | 431 |
| methoxymethyl | COCCC(=O)OC(C)CCCl | [CH2]C(CCCl)OC(=O)CCOC + [H] | 431 |

Hydrogenation of the C#C bond to C=C with [H][H]

| substituent | molecule | product | reaction enthalpy (kJ/mol) |
| --- | --- | --- | --- |
| nitro | O=[N+]([O-])CC#CCC(F)(F)F | O=[N+]([O-])CC=CCC(F)(F)F | -187 |
| bromo | FC(F)(F)CC#CCBr | FC(F)(F)CC=CCBr | -183 |
| fluoro | FCC#CCC(F)(F)F | FCC=CCC(F)(F)F | -183 |
| acetoxy | CC(=O)OCC#CCC(F)(F)F | CC(=O)OCC=CCC(F)(F)F | -182 |
| mercapto | FC(F)(F)CC#CCS | FC(F)(F)CC=CCS | -181 |
| carboxy | O=C(O)CC#CCC(F)(F)F | O=C(O)CC=CCC(F)(F)F | -180 |
| acetamido | CC(=O)NCC#CCC(F)(F)F | CC(=O)NCC=CCC(F)(F)F | -179 |
| methoxycarbonyl | COC(=O)CC#CCC(F)(F)F | COC(=O)CC=CCC(F)(F)F | -179 |
| methylthio | CSCC#CCC(F)(F)F | CSCC=CCC(F)(F)F | -179 |
| hydroxy | OCC#CCC(F)(F)F | OCC=CCC(F)(F)F | -179 |
| methoxy | COCC#CCC(F)(F)F | COCC=CCC(F)(F)F | -178 |
| phenyl | FC(F)(F)CC#CCc1ccccc1 | FC(F)(F)CC=CCc1ccccc1 | -177 |
| formyl | O=CCC#CCC(F)(F)F | O=CCC=CCC(F)(F)F | -176 |
| dimethylamino | CN(C)CC#CCC(F)(F)F | CN(C)CC=CCC(F)(F)F | -174 |
| amino | NCC#CCC(F)(F)F | NCC=CCC(F)(F)F | -174 |
| methyl | CCC#CCC(F)(F)F | CCC=CCC(F)(F)F | -170 |
| cyclopropyl | FC(F)(F)CC#CCC1CC1 | FC(F)(F)CC=CCC1CC1 | -170 |
| benzyl | FC(F)(F)CC#CCCc1ccccc1 | FC(F)(F)CC=CCCc1ccccc1 | -170 |
| H | CC#CCC(F)(F)F | CC=CCC(F)(F)F | -169 |
| ethyl | CCCC#CCC(F)(F)F | CCCC=CCC(F)(F)F | -169 |